**Conformers (calculated, gas phase, atoms numbered as in the SMILES, hydrogens last, machine-learned potential, ±0.4 kJ/mol)**

CC[C@H]1C[C@H]1/C=C/C(C)C

conformer: shape, relative energy (kJ/mol)
1: C1-C2-C3-C4 -152°; C4-C5-C6-C7 -149°; C6-C7-C8-C9 -120°, 0.0
2: C1-C2-C3-C4 -151°; C4-C5-C6-C7 -148°; C6-C7-C8-C9 -1°, 0.9
3: C1-C2-C3-C4 -154°; C4-C5-C6-C7 -14°; C6-C7-C8-C9 -116°, 1.8
4: C1-C2-C3-C4 81°; C4-C5-C6-C7 -21°; C6-C7-C8-C9 -118°, 3.4
5: C1-C2-C3-C4 87°; C4-C5-C6-C7 147°; C6-C7-C8-C9 -120°, 10.1

CC[C@H]1C[C@H]1/C=C\C(C)C

1: C1-C2-C3-C4 -152°; C4-C5-C6-C7 -157°; C6-C7-C8-C9 -126°, 0.0
2: C1-C2-C3-C4 86°; C4-C5-C6-C7 155°; C6-C7-C8-C9 -124°, 4.2
3: C1-C2-C3-C4 82°; C4-C5-C6-C7 -54°; C6-C7-C8-C9 116°, 5.5
4: C1-C2-C3-C4 83°; C4-C5-C6-C7 -59°; C6-C7-C8-C9 -115°, 5.7
5: C1-C2-C3-C4 -158°; C4-C5-C6-C7 -69°; C6-C7-C8-C9 -120°, 5.9

CC[C@H]1C[C@@H]1/C=C/C(C)C

1: C1-C2-C3-C4 -153°; C4-C5-C6-C7 19°; C6-C7-C8-C9 118°, 0.0
2: C1-C2-C3-C4 84°; C4-C5-C6-C7 19°; C6-C7-C8-C9 118°, 0.4
3: C1-C2-C3-C4 -154°; C4-C5-C6-C7 -31°; C6-C7-C8-C9 1°, 4.2
4: C1-C2-C3-C4 -154°; C4-C5-C6-C7 -37°; C6-C7-C8-C9 -4°, 4.3
5: C1-C2-C3-C4 83°; C4-C5-C6-C7 -35°; C6-C7-C8-C9 -3°, 4.6

CC[C@H]1C[C@@H]1/C=C\C(C)C

1: C1-C2-C3-C4 -152°; C4-C5-C6-C7 150°; C6-C7-C8-C9 104°, 0.0
2: C1-C2-C3-C4 84°; C4-C5-C6-C7 -146°; C6-C7-C8-C9 114°, 7.0
3: C1-C2-C3-C4 84°; C4-C5-C6-C7 74°; C6-C7-C8-C9 120°, 8.3
4: C1-C2-C3-C4 -38°; C4-C5-C6-C7 -148°; C6-C7-C8-C9 118°, 12.7
5: C1-C2-C3-C4 -41°; C4-C5-C6-C7 76°; C6-C7-C8-C9 114°, 14.3

CC[C@H]1C[C@H]1/C=C\C1CCC1

1: C1-C2-C3-C4 -152°; C4-C5-C6-C7 -148°; C6-C7-C8-C9 125°, 0.0
2: C1-C2-C3-C4 86°; C4-C5-C6-C7 -156°; C6-C7-C8-C9 132°, 1.8
3: C1-C2-C3-C4 -151°; C4-C5-C6-C7 -149°; C6-C7-C8-C9 129°, 4.8
4: C1-C2-C3-C4 82°; C4-C5-C6-C7 -48°; C6-C7-C8-C9 118°, 5.3
5: C1-C2-C3-C4 -151°; C4-C5-C6-C7 -155°; C6-C7-C8-C9 -168°, 6.1

CC[C@H]1C[C@@H]1/C=C/C1CCC1

1: C1-C2-C3-C4 -154°; C4-C5-C6-C7 11°; C6-C7-C8-C9 124°, 0.0
2: C1-C2-C3-C4 84°; C4-C5-C6-C7 19°; C6-C7-C8-C9 126°, 0.2
3: C1-C2-C3-C4 83°; C4-C5-C6-C7 -91°; C6-C7-C8-C9 129°, 1.0
4: C1-C2-C3-C4 -154°; C4-C5-C6-C7 -34°; C6-C7-C8-C9 -53°, 11.0